Computed enthalpies of isomers (gas phase, 298.15 K)

**C12H16N6O3 (±0.9 kcal/mol)**

isomer	relative enthalpy (kcal/mol)
O=C(O)N(C(=O)[C@H]1CN[C@@H]2CNC[C@H]2C1)c1cnnnc1	0.0
O=C(Nc1occc1O[C@H]1CCNCNC1)n1cnnc1	9.4

**C14H22O3 (±0.3 kcal/mol)**

isomer	relative enthalpy (kcal/mol)
O=C(O)[C@H]1CCC[C@H]2O[C@H]3CCC[C@H]3[C@@H]2CC1	0.0
O=C(O)[C@H]1CCC[C@H]2O[C@@H]3CCC[C@@H]3[C@H]2CC1	2.1
O=C(O)[C@H]1CCC[C@H]2O[C@H]3CCC[C@H]3[C@H]2CC1	2.5
O=C(O)[C@H]1CCC[C@H]2O[C@H]3CCC[C@@H]3[C@H]2CC1	11.4

**C8H15NO3 (±0.2 kcal/mol)**

isomer	relative enthalpy (kcal/mol)
CN(C)C(=O)/C=C\[C@H](O)CCO	0.0
CN(C)C(=O)/C=C/[C@H](O)CCO	3.4

**C7H15NO (±0.4 kcal/mol)**

isomer	relative enthalpy (kcal/mol)
CC(=O)NCCC(C)C	0.0
C[C@H](C=O)CCN(C)C	31.3

**C10H10FN3O3S (±0.8 kcal/mol)**

isomer	relative enthalpy (kcal/mol)
CNc1cc(S(C)(=O)=O)c2c(F)ncc(O)c2n1	0.0
CC(=O)OC(=O)c1sc(CN)c([C@H](N)C#N)c1F	4.9
CNc1c(O)cc2ncc(S(C)(=O)=O)nc2c1F	16.6
CC(C)(C)c1nnc(OC(=O)c2nc(F)co2)s1	30.4
CCOCS(=O)(=O)c1ncc2cncc(F)c2n1	35.8
CNCc1sccc1OCc1onnc1C(=O)F	56.8

**C7H9NO3 (±0.2 kcal/mol)**

isomer	relative enthalpy (kcal/mol)
COC(=O)/N=C/C=C/C(C)=O	0.0
COC(=O)/N=C\C=C\C(C)=O	1.7
COC(=O)/N=C/C=C\C(C)=O	2.7
COC(=O)/N=C\C=C/C(C)=O	4.6

**C6H8N2O2S (±0.5 kcal/mol)**

isomer	relative enthalpy (kcal/mol)
CC(=O)NCSC(=O)CC#N	0.0
NS(=O)(=O)Cc1ccncc1	8.6
CC(=O)NCOC(=S)CC#N	11.1
CSNC(=O)Nc1ccco1	12.9
CS(=O)(=O)C[C@H](C#N)CC#N	25.4
CC#CNC(=S)NCC(=O)O	27.9
CC#CNC(=S)NC(=O)OC	31.9
C#CCNC(=S)NCC(=O)O	32.7
CONC(=S)Nc1ccco1	62.4
C#CCNC(=S)NOC(C)=O	71.5
CC#CNC(=S)NOC(C)=O	73.2
CN(Cc1cccs1)[N+](=O)[O-]	86.5

**C9H17BN4O3S (±0.3 kcal/mol)**

isomer	relative enthalpy (kcal/mol)
Cc1ncoc1NCNC[C@H]1C[C@H](B(O)O)NS1	0.0
Cc1ncoc1NCNC[C@H]1C[C@@H](B(O)O)NS1	1.2